**Reaction energies (calculated, isolated molecules, 298.15 K, ±0.6 kcal/mol)**

{"reaction": "CC(=O)C1CCCCC1F + methane (C) → ethane (CC) + O=CC1CCCCC1F", "type": "exchange of groups with methane", "delta_h_kcal_per_mol": 10.6, "gibbs_energy_of_reaction_kcal_per_mol": 10.0}